**Computed reaction thermochemistry (gas phase, 298.15 K, ±2 kJ/mol)**

reaction: heat of reaction (kJ/mol), Gibbs energy of reaction (kJ/mol), log10 K
- COC(=O)CC(C)C + ClCl (chlorine) → COC(=O)CC(C)(C)Cl + Cl (hydrogen chloride): -135, -130, 22.8
- COC(=O)CC(C)C + O (water) → CC(C)CC(=O)O + CO (methanol): 20, 15, -2.6
- CC(C)C1COCO1 + ClCl (chlorine) → CC(CCl)C1COCO1 + Cl (hydrogen chloride): -119, -116, 20.3
- CC(C)C1COCO1 + C (methane) → CC1COCO1 + CCC (propane): 19, 11, -1.9
- NCCNCC(=O)O → CNCCN + O=C=O (carbon dioxide): -18, -63, 11.1
- NCCNCC(=O)O + ClCl (chlorine) → NCC(Cl)NCC(=O)O + Cl (hydrogen chloride): -143, -141, 24.7
- CC(CN)[Si](C)(C)C + ClCl (chlorine) → CC(CN)[Si](C)(C)CCl + Cl (hydrogen chloride): -110, -109, 19.0
- CC(CN)[Si](C)(C)C + ClCl (chlorine) → C[Si](C)(C)C(CN)CCl + Cl (hydrogen chloride): -126, -124, 21.8
- CCC(=NC)C(C)=O + [H][H] (hydrogen) → CCC(=NC)C(C)O: -67, -25, 4.4
- CCC(=NC)C(C)=O + O (water) → CCC(=NC)C(C)(O)O: -26, 27, -4.7
- CN1CCC(S)C1(C)O → C=C1C(S)CCN1C + O (water): 53, 3, -0.5
- CN1CCC(S)C1(C)O + ClCl (chlorine) → CN1C(Cl)CC(S)C1(C)O + Cl (hydrogen chloride): -149, -147, 25.7
- OCC([SiH3])Br → OC=C[SiH3] + Br (hydrogen bromide): 41, -3, 0.5
- OCC([SiH3])Br + N (ammonia) → NC([SiH3])CO + Br (hydrogen bromide): 28, 30, -5.3
- C=CC(C)(C)C + Br (hydrogen bromide) → CC(Br)C(C)(C)C: -78, -33, 5.8
- C=CC(C)(C)C + BrBr (bromine) → CC(C)(C)C(Br)CBr: -113, -66, 11.5
- C=Cc1cccc(F)c1 + O (water) → CC(O)c1cccc(F)c1: -42, 5, -0.9
- COCCC(C)O → C=CCCOC + O (water): 61, 12, -2.0
- COCCC(C)O → CC=CCOC + O (water): 55, 5, -0.9
- C=NCC=O + ClCl (chlorine) → C=NC(Cl)C=O + Cl (hydrogen chloride): -126, -122, 21.4
- C=NCC=O + CN (methylamine) → C=NCC=NC + O (water): -23, -17, 3.0
- CC#CCOC=O + OO (hydrogen peroxide) → CC#CCOC(=O)O + O (water): -339, -333, 58.4
- CC#CCOC=O + O (water) → CC#CCO + O=CO (formic acid): 14, 8, -1.4